Isomers (calculated, isolated molecules, 298.15 K, machine-learned potential, ±1 kJ/mol):

C11H11NOS

isomer	enthalpy above the lowest of these (kJ/mol)
CSC/C(O)=C/c1ccc(C#N)cc1	0.0
CSC/C(O)=C\c1ccc(C#N)cc1	11.2

C13H13F3O

isomer	enthalpy above the lowest of these (kJ/mol)
COc1ccc(/C=C/[C@@H]2C[C@H]2C(F)(F)F)cc1	0.0
COc1ccc(/C=C\[C@@H]2C[C@H]2C(F)(F)F)cc1	1.2
COc1ccc(/C=C/[C@@H]2C[C@@H]2C(F)(F)F)cc1	4.1
COc1ccc(/C=C\[C@@H]2C[C@@H]2C(F)(F)F)cc1	9.4

C11H14N2O

isomer	enthalpy above the lowest of these (kJ/mol)
c1cnc2c(c1)[C@@H]1NCCCO[C@H]1C2	0.0
c1cnc2c(c1)[C@@H]1NCCCO[C@@H]1C2	0.0

C15H18S

isomer	enthalpy above the lowest of these (kJ/mol)
C=C[C@@H](S/C=C/c1ccc(C)cc1)C(=C)C	0.0
C=C[C@@H](S/C=C\c1ccc(C)cc1)C(=C)C	2.2